Computed deprotonation enthalpies of NC(=O)c1cc(C=O)[nH]n1 (gas phase, 298.15 K, ±0.5 kcal/mol)

ion formed: atom; deprotonation enthalpy (kcal/mol)
NC(=O)c1cc(C=O)[n-]n1: N; 329.3
[NH-]C(=O)c1cc(C=O)[nH]n1: N; 355.6